Conformers of OC[C@@H]1C=C(c2ccccc2)C1 (calculated, gas phase, atoms numbered as in the SMILES, hydrogens last, ±0.1 kcal/mol):

conformer	shape	relative energy (kcal/mol)
1	H13-O1-C2-C3 -46°; O1-C2-C3-C4 52°; C4-C5-C6-C7 -179°	0.00
2	H13-O1-C2-C3 64°; O1-C2-C3-C4 -72°; C4-C5-C6-C7 -1°	0.70
3	H13-O1-C2-C3 179°; O1-C2-C3-C4 171°; C4-C5-C6-C7 179°	0.78
4	H13-O1-C2-C3 36°; O1-C2-C3-C4 40°; C4-C5-C6-C7 -3°	1.62
5	H13-O1-C2-C3 178°; O1-C2-C3-C4 50°; C4-C5-C6-C7 0°	1.75